A relaxed molecule, computed positions (Å). Atoms in no particular order

{"atoms": ["C", "S", "O", "H", "O", "H", "H", "H", "O", "C", "H", "C", "C", "H", "H", "C", "N", "H", "C", "C", "H", "H", "C", "C", "C", "H", "C"],
 "positions": [[2.908, 2.603, -0.924], [2.421, 1.205, -2.007], [3.525, 2.164, 0.256], [0.277, -0.646, 1.345], [-3.346, -3.225, 2.973], [1.217, 3.88, -1.441], [-3.35, -3.161, -0.893], [-1.668, -1.934, -2.253], [-4.328, -3.891, 1.161], [-2.556, -2.6, -0.427], [4.233, 1.563, 0.012], [-2.464, -2.555, 0.955], [1.304, 3.681, 0.653], [-1.414, -1.856, 2.68], [1.817, 3.261, 1.504], [-0.52, -1.176, 0.843], [-3.454, -3.278, 1.756], [0.324, -0.687, -2.463], [0.369, -0.466, -1.402], [-1.61, -1.913, -1.173], [0.437, 4.3, 0.83], [3.604, 3.158, -1.56], [-0.585, -1.185, -0.558], [1.731, 3.456, -0.588], [-1.456, -1.855, 1.603], [1.324, 0.724, 0.08], [1.257, 0.437, -0.962]]}

Bonds of each atom but hydrogen, with their lengths:
C1: S2 1.834, O3 1.402, H22 1.094, C24 1.492
S2: C1 1.834, C27 1.743
O3: C1 1.402, H11 0.960
O5: N17 1.223
O9: N17 1.222
C10: H7 1.078, C12 1.386, C20 1.387
C12: C10 1.386, N17 1.464, C25 1.388
C13: H15 1.079, H21 1.080, C24 1.332
C16: H4 1.081, C23 1.403, C25 1.384
N17: O5 1.223, O9 1.222, C12 1.464
C19: H18 1.085, C23 1.463, C27 1.341
C20: H8 1.082, C10 1.387, C23 1.400
C23: C16 1.403, C19 1.463, C20 1.400
C24: C1 1.492, H6 1.082, C13 1.332
C25: C12 1.388, H14 1.078, C16 1.384
C27: S2 1.743, C19 1.341, H26 1.083

Double bonds: O9=N17, C13=C24, C19=C27
Aromatic bonds: C10:C12, C10:C20, C12:C25, C16:C23, C16:C25, C20:C23

SMILES: C=C[C@@H](O)S/C=C/c1ccc([N+](=O)[O-])cc1

Atoms in the order of the SMILES: C13, C24, C1, O3, S2, C27, C19, C23, C20, C10, C12, N17, O9, O5, C25, C16